## Reaction energies, calculated (isolated molecules, 298.15 K, ±0.8 kcal/mol)

| reaction | type | heat of reaction (kcal/mol) | Gibbs energy of reaction (kcal/mol) |
| --- | --- | --- | --- |
| N#Cc1ccc(CC(C(=O)O)C(F)(F)F)cc1 + C = C#N + Cc1ccc(CC(C(=O)O)C(F)(F)F)cc1 | exchange of groups with methane | 8.6 | 7.3 |
| COC(=O)c1cc(C#N)on1 + O = CO + N#Cc1cc(C(=O)O)no1 | hydrolysis of the C(=O)-O bond | 5.7 | 4.5 |
| CC(=O)OC(C)Cc1ccc(C)cc1 + O[N+](=O)[O-] = CC(=O)OC(C)Cc1ccc(C)c([N+](=O)[O-])c1 + O | nitration of the aromatic ring with nitric acid | -29.1 | -26.6 |
| C=C(C)C=CCc1ccc(C#N)cc1 + O[N+](=O)[O-] = C=C(C)C=CCc1ccc(C#N)c([N+](=O)[O-])c1 + O | nitration of the aromatic ring with nitric acid | -23.8 | -22.0 |
| CC(=O)OCN(C)N=O + ClCl = CC(=O)OC(Cl)N(C)N=O + Cl | chlorination of a saturated carbon | -27.7 | -27.2 |
| CN(C)c1coc(C(C)(C)C)n1 + O[N+](=O)[O-] = CN(C)c1nc(C(C)(C)C)oc1[N+](=O)[O-] + O | nitration of the aromatic ring with nitric acid | -25.3 | -24.1 |
| CP(C)CC(C=O)=NO + [H][H] = CP(C)CC(C=O)NO | hydrogenation of the C=N bond | -8.6 | -0.9 |
| COOC1CCCC1CO = C=C1CCCC1OOC + O | loss of water | 8.8 | -2.8 |